## Calculated isomers of C4H8O4S2 (gas phase, 298.15 K, from a machine-learned potential, ±0.02 eV)

isomer	relative enthalpy (eV)
CS(=O)(=O)CSCC(=O)O	0.000
CS(=O)(=O)COC(=O)CS	0.499
CS(=O)(=O)[C@H](O)C(=O)CS	0.731
C[S@](=O)COC(=O)OCS	0.976
C[S@](=O)[C@@H]1O[C@H]1S(C)(=O)=O	2.724